## Computed electron affinities of radicals (isolated molecules, 298.15 K, machine-learned potential, ±2 kJ/mol)

| radical | anion | electron affinity (kJ/mol) |
| --- | --- | --- |
| [O]CCNNC1CCC1 | [O-]CCNNC1CCC1 | 217 |
| OCC[N]NC1CCC1 | OCC[N-]NC1CCC1 | 58 |
| OCCN[N]C1CCC1 | OCCN[N-]C1CCC1 | 86 |